Effects of one substituent, computed (isolated molecules, 298.15 K, ±0.5 kcal/mol)

Bond dissociation enthalpy:

substituent	molecule	product	bond dissociation enthalpy (kcal/mol)
ethynyl	C#CCC(N)(C#N)COC	C#C[CH]C(N)(C#N)COC + [H]	90.6
4-aminophenyl	COCC(N)(C#N)Cc1ccc(N)cc1	COCC(N)(C#N)[CH]c1ccc(N)cc1 + [H]	91.7
4-methylphenyl	COCC(N)(C#N)Cc1ccc(C)cc1	COCC(N)(C#N)[CH]c1ccc(C)cc1 + [H]	91.9
methylthio	COCC(N)(C#N)CSC	COCC(N)(C#N)[CH]SC + [H]	94.2
fluoro	COCC(N)(C#N)CF	COCC(N)(C#N)[CH]F + [H]	101.2
methylsulfonyl	COCC(N)(C#N)CS(C)(=O)=O	COCC(N)(C#N)[CH]S(C)(=O)=O + [H]	103.5
H	COCC(C)(N)C#N	[CH2]C(N)(C#N)COC + [H]	103.6

substituent	molecule	product	bond dissociation enthalpy (kcal/mol)
acetamido	COc1csc(NC(C)=O)n1	COc1[c]sc(NC(C)=O)n1 + [H]	119.0
carbamoyl	COc1csc(C(N)=O)n1	COc1[c]sc(C(N)=O)n1 + [H]	119.3
cyclopropyl	COc1csc(C2CC2)n1	COc1[c]sc(C2CC2)n1 + [H]	119.3
isopropyl	COc1csc(C(C)C)n1	COc1[c]sc(C(C)C)n1 + [H]	119.4
bromo	COc1csc(Br)n1	COc1[c]sc(Br)n1 + [H]	119.5
phenyl	COc1csc(-c2ccccc2)n1	COc1[c]sc(-c2ccccc2)n1 + [H]	119.5
fluoro	COc1csc(F)n1	COc1[c]sc(F)n1 + [H]	119.6
methylsulfonyl	COc1csc(S(C)(=O)=O)n1	COc1[c]sc(S(C)(=O)=O)n1 + [H]	119.9

Deprotonation enthalpy:

substituent	molecule	product	deprotonation enthalpy (kcal/mol)
nitro	O=[N+]([O-])C1CCCCC1 (nitrocyclohexane)	O=[N+]([O-])[C-]1CCCCC1	357.7
formyl	O=CC1CCCCC1 (formylcyclohexane)	O=C[C-]1CCCCC1	363.7
acetyl	CC(=O)C1CCCCC1 (acetylcyclohexane)	CC(=O)[C-]1CCCCC1	368.1
carboxy	O=C(O)C1CCCCC1 (carboxycyclohexane)	O=C(O)[C-]1CCCCC1	368.8
methylsulfonyl	CS(=O)(=O)C1CCCCC1 (methylsulfonylcyclohexane)	CS(=O)(=O)[C-]1CCCCC1	369.2
methoxycarbonyl	COC(=O)C1CCCCC1 (methoxycarbonylcyclohexane)	COC(=O)[C-]1CCCCC1	371.9
cyano	N#CC1CCCCC1 (cyanocyclohexane)	N#C[C-]1CCCCC1	375.1
carbamoyl	NC(=O)C1CCCCC1 (carbamoylcyclohexane)	NC(=O)[C-]1CCCCC1	375.4